Calculated heats of reaction (gas phase, 298.15 K, ±0.6 kcal/mol):

| reaction | type | heat of reaction (kcal/mol) | Gibbs energy of reaction (kcal/mol) |
| --- | --- | --- | --- |
| O=CC1CN1Cc1ccccc1 + ClCl -> O=CC1CN1Cc1ccccc1Cl + Cl | chlorination of the aromatic ring | -29.1 | -28.6 |
| O=CC1CN1Cc1ccccc1 + C -> C=O + CC1CN1Cc1ccccc1 | exchange of groups with methane | 10.2 | 8.9 |
| C#CCC=CP(=O)(O)O + [H][H] -> C=CCC=CP(=O)(O)O | hydrogenation of the C#C bond to C=C | -40.3 | -31.6 |
| C#CCC=CP(=O)(O)O + C -> C#CC + CC=CP(=O)(O)O | exchange of groups with methane | 1.1 | -0.3 |
| ClC(Br)Cc1ccccc1 + ClCl -> Clc1cccc(CC(Cl)Br)c1 + Cl | chlorination of the aromatic ring | -29.2 | -28.5 |
| ClC(Br)Cc1ccccc1 -> ClC=Cc1ccccc1 + Br | loss of hydrogen bromide | 12.9 | 1.8 |